Computed isomers (gas phase, 298.15 K)

C8H13NO2 (±0.5 kcal/mol):

isomer: relative enthalpy (kcal/mol)
CO/C(=C\NC(C)=O)C1CC1: 34.0
COC(=O)[C@@H]1C[C@@H]1/C=C/CN: 32.7
C=C(C)CC(=O)C(=O)CCN: 23.6
C=CCN(C)C(=O)CC(C)=O: 14.3
CC(=O)NCC(=O)CC1CC1: 13.5
CCCC(=O)/C=C\CC(N)=O: 0.0

C10H9F3O2 (±0.7 kcal/mol):

O/C(=C\Oc1ccccc1)CC(F)(F)F: 12.4
O/C(=C\OC(F)(F)F)Cc1ccccc1: 7.5
O/C(=C\c1ccccc1)COC(F)(F)F: 6.2
O/C=C(\O)Cc1ccc(C(F)(F)F)cc1: 6.1
O=CC[C@@H](O)c1ccc(C(F)(F)F)cc1: 0.0

C10H10N2O4 (±0.3 kcal/mol):

O=N[C@@H](C[C@H]1CO1)c1ccc([N+](=O)[O-])cc1: 0.6
O=N[C@@H](C[C@@H]1CO1)c1ccc([N+](=O)[O-])cc1: 0.0

C13H15N5OS (±0.3 kcal/mol):

O=C(Nc1ccc2cnncc2n1)[C@@H]1CCNC[C@@H]1S: 1.3
O=C(Nc1ccc2cnncc2n1)[C@@H]1CCNC[C@H]1S: 0.0

C12H17NO3 (±0.3 kcal/mol):

Cc1cc(/C=N\[C@@]2(O)CCCCOC2)co1: 9.2
Cc1cc(/C=N/[C@@]2(O)CCCCOC2)co1: 0.0

C14H13NO (±0.7 kcal/mol):

c1cc(C[C@@H]2CO2)cc(-c2ccncc2)c1: 17.4
C1=C(c2ccncc2)[C@@H](c2ccco2)CC1: 14.3
CC(=O)c1ccc2ccc(C3CC3)cc2n1: 0.0

C9H14F3NOS (±0.2 kcal/mol):

FC(F)(F)[C@@]12CCOCC[C@H]1NCSC2: 2.0
FC(F)(F)[C@@]12CCOCC[C@@H]1NCSC2: 0.0

C16H21ClOS (±0.3 kcal/mol):

Cl[C@@H]1C[C@@H]2SCCCC[C@H]2C[C@@H]1Oc1ccccc1: 5.5
Cl[C@@H]1C[C@@H]2SCCCC[C@@H]2C[C@@H]1Oc1ccccc1: 5.3
Cl[C@@H]1C[C@@H]2SCCCC[C@H]2C[C@H]1Oc1ccccc1: 0.1
Cl[C@@H]1C[C@H]2SCCCC[C@@H]2C[C@@H]1Oc1ccccc1: 0.0